# Effects of one substituent (computed, gas phase, 298.15 K, from a machine-learned potential, ±0.02 eV)

## Bond dissociation enthalpy

substituent: molecule; product; bond dissociation enthalpy (eV)
hydroxymethyl: NC(CO)CCO; NC([CH]CO)CO + [H]; 4.309
2-oxopropyl: CC(=O)CC(N)CCO; CC(=O)CC(N)[CH]CO + [H]; 4.335
benzyl: NC(CCO)Cc1ccccc1; NC([CH]CO)Cc1ccccc1 + [H]; 4.341
4-aminophenyl: Nc1ccc(C(N)CCO)cc1; Nc1ccc(C(N)[CH]CO)cc1 + [H]; 4.362
carboxymethyl: NC(CCO)CC(=O)O; NC([CH]CO)CC(=O)O + [H]; 4.366
H: NCCCO; NC[CH]CO + [H]; 4.378
methyl: CC(N)CCO; CC(N)[CH]CO + [H]; 4.383
vinyl: C=CC(N)CCO; C=CC(N)[CH]CO + [H]; 4.391
fluoromethyl: NC(CF)CCO; NC([CH]CO)CF + [H]; 4.392
chloromethyl: NC(CCl)CCO; NC([CH]CO)CCl + [H]; 4.394
cyano: N#CC(N)CCO; N#CC(N)[CH]CO + [H]; 4.421

vinyl: C=CCNC(=O)C(N)[N+](=O)[O-]; C=C[CH]NC(=O)C(N)[N+](=O)[O-] + [H]; 3.475
acetyl: CC(=O)CNC(=O)C(N)[N+](=O)[O-]; CC(=O)[CH]NC(=O)C(N)[N+](=O)[O-] + [H]; 3.597
ethynyl: C#CCNC(=O)C(N)[N+](=O)[O-]; C#C[CH]NC(=O)C(N)[N+](=O)[O-] + [H]; 3.634
hydroxy: NC(C(=O)NCO)[N+](=O)[O-]; NC(C(=O)N[CH]O)[N+](=O)[O-] + [H]; 4.037
amino: NCNC(=O)C(N)[N+](=O)[O-]; N[CH]NC(=O)C(N)[N+](=O)[O-] + [H]; 4.083
benzyl: NC(C(=O)NCCc1ccccc1)[N+](=O)[O-]; NC(C(=O)N[CH]Cc1ccccc1)[N+](=O)[O-] + [H]; 4.121
chloro: NC(C(=O)NCCl)[N+](=O)[O-]; NC(C(=O)N[CH]Cl)[N+](=O)[O-] + [H]; 4.137
propargyl: C#CCCNC(=O)C(N)[N+](=O)[O-]; C#CC[CH]NC(=O)C(N)[N+](=O)[O-] + [H]; 4.137
hydroxymethyl: NC(C(=O)NCCO)[N+](=O)[O-]; NC(C(=O)N[CH]CO)[N+](=O)[O-] + [H]; 4.159
bromo: NC(C(=O)NCBr)[N+](=O)[O-]; NC(C(=O)N[CH]Br)[N+](=O)[O-] + [H]; 4.202
acetoxy: CC(=O)OCNC(=O)C(N)[N+](=O)[O-]; CC(=O)O[CH]NC(=O)C(N)[N+](=O)[O-] + [H]; 4.299
fluoro: NC(C(=O)NCF)[N+](=O)[O-]; NC(C(=O)N[CH]F)[N+](=O)[O-] + [H]; 4.322

## Deprotonation enthalpy

substituent: molecule; product; deprotonation enthalpy (eV)
4-fluorophenyl: CC(=O)CCNC(=O)C(N)c1ccc(F)cc1; CC(=O)CC[N-]C(=O)C(N)c1ccc(F)cc1; 15.005
fluoro: CC(=O)CCNC(=O)C(N)F; CC(=O)CC[N-]C(=O)C(N)F; 15.072
2-furyl: CC(=O)CCNC(=O)C(N)c1ccco1; CC(=O)CC[N-]C(=O)C(N)c1ccco1; 15.149
vinyl: C=CC(N)C(=O)NCCC(C)=O; C=CC(N)C(=O)[N-]CCC(C)=O; 15.160
methyl: CC(=O)CCNC(=O)C(C)N; CC(=O)CC[N-]C(=O)C(C)N; 15.189
propynyl: CC#CC(N)C(=O)NCCC(C)=O; CC#CC(N)C(=O)[N-]CCC(C)=O; 15.235
H: CC(=O)CCNC(=O)CN; CC(=O)CC[N-]C(=O)CN; 15.284